Proton affinities (computed, gas phase, 298.15 K, ±0.6 kcal/mol)

C#Cc1cc(CC)cc(C(=O)OC)c1:

ion formed: atom, proton affinity (kcal/mol)
C#Cc1cc(CC)cc(C(=[OH+])OC)c1: O, 203.3

C#Cc1cc(CO)cc(OC)c1:

C#Cc1cc(C[OH2+])cc(OC)c1: O, 191.7
C#Cc1cc(CO)cc([OH+]C)c1: O, 189.1